## Conformers of C=C[C@H](OC(=O)COC(C)=O)[S@@](C)=O, computed (gas phase, atoms numbered as in the SMILES, hydrogens last, ±0.004 eV)

| conformer | shape | energy above the lowest (eV) |
| --- | --- | --- |
| 1 | C1-C2-C3-O4 -4°; C2-C3-O4-C5 140°; C3-O4-C5-O6 -18°; O4-C5-C7-O8 164°; C5-C7-O8-C9 -69° | 0.000 |
| 2 | C1-C2-C3-O4 -153°; C2-C3-O4-C5 145°; C3-O4-C5-O6 -18°; O4-C5-C7-O8 168°; C5-C7-O8-C9 -71° | 0.016 |
| 3 | C1-C2-C3-O4 -129°; C2-C3-O4-C5 146°; C3-O4-C5-O6 -12°; O4-C5-C7-O8 -25°; C5-C7-O8-C9 -62° | 0.025 |
| 4 | C1-C2-C3-O4 -146°; C2-C3-O4-C5 131°; C3-O4-C5-O6 4°; O4-C5-C7-O8 177°; C5-C7-O8-C9 -73° | 0.082 |
| 5 | C1-C2-C3-O4 0°; C2-C3-O4-C5 104°; C3-O4-C5-O6 -6°; O4-C5-C7-O8 170°; C5-C7-O8-C9 80° | 0.090 |